Relaxed molecules, calculated positions (nm). Atoms in the order of the SMILES, hydrogens last

## CC(=O)/C=N\OC(=O)CB(O)O

Double bonds: C2=O3, C4=N5, C7=O8

Angles: C1–C2–O3 122°, C1–C2–C4 114°, O3–C2–C4 123°, C2–C4–N5 129°, C4–N5–O6 112°, N5–O6–C7 113°, O6–C7–O8 124°, O6–C7–C9 108°, O8–C7–C9 129°, C7–C9–B10 115°, C9–B10–O11 125°, C9–B10–O12 116°, O11–B10–O12 119°

C4=N5 Z: C2 and O6 on the same side

atom,x (nm),y (nm),z (nm)
C1,-0.1861,0.2254,0.2219
C2,-0.1194,0.1383,0.1193
O3,-0.0045,0.1553,0.0845
C4,-0.2080,0.0318,0.0613
N5,-0.1764,-0.0741,-0.0033
O6,-0.0391,-0.0892,-0.0131
C7,-0.0020,-0.1895,-0.1032
O8,-0.0797,-0.2499,-0.1698
C9,0.1468,-0.1997,-0.1004
B10,0.2239,-0.0667,-0.1427
O11,0.1917,0.0583,-0.1029
O12,0.3331,-0.0844,-0.2222
H13,-0.2709,0.2769,0.1767
H14,-0.2252,0.1639,0.3031
H15,-0.1151,0.2976,0.2604
H16,-0.3148,0.0434,0.0748
H17,0.1768,-0.2214,0.0024
H18,0.1764,-0.2830,-0.1634
H19,0.1157,0.0677,-0.0439
H20,0.3768,-0.0006,-0.2395

## C1=C[C@@H]2C[C@H]12

Double bond: C1=C2

Angles: C2–C1–C5 93°, C1–C2–C3 93°, C2–C3–C4 109°, C2–C3–C5 87°, C4–C3–C5 60°, C3–C4–C5 60°, C1–C5–C3 87°, C1–C5–C4 109°, C3–C5–C4 60°

atom,x (nm),y (nm),z (nm)
C1,0.1081,0.0035,-0.0818
C2,0.1203,-0.0456,0.0428
C3,-0.0098,0.0163,0.0895
C4,-0.1217,-0.0311,-0.0004
C5,-0.0236,0.0718,-0.0514
H6,0.1608,-0.0137,-0.1744
H7,0.1866,-0.1175,0.0886
H8,-0.0285,0.0701,0.1810
H9,-0.2207,0.0058,0.0239
H10,-0.1177,-0.1315,-0.0404
H11,-0.0538,0.1720,-0.0774

## COC/C=C/C=C\C=C/C=O

Double bonds: C4=C5, C6=C7, C8=C9, C10=O11

Angles: C1–O2–C3 111°, O2–C3–C4 111°, C3–C4–C5 125°, C4–C5–C6 122°, C5–C6–C7 127°, C6–C7–C8 124°, C7–C8–C9 127°, C8–C9–C10 127°, C9–C10–O11 126°

C4=C5 E: C3 and C6 on opposite sides
C6=C7 Z: C5 and C8 on the same side
C8=C9 Z: C7 and C10 on the same side

atom,x (nm),y (nm),z (nm)
C1,0.1839,0.2912,0.2464
O2,0.1240,0.2084,0.1494
C3,0.1139,0.2737,0.0256
C4,0.0502,0.1848,-0.0756
C5,0.0082,0.0599,-0.0515
C6,-0.0527,-0.0215,-0.1545
C7,-0.0982,-0.1485,-0.1420
C8,-0.0930,-0.2240,-0.0191
C9,-0.1369,-0.3506,-0.0004
C10,-0.1989,-0.4378,-0.1010
O11,-0.2203,-0.4098,-0.2173
H12,0.1252,0.3821,0.2622
H13,0.2853,0.3194,0.2168
H14,0.1880,0.2347,0.3391
H15,0.2134,0.3041,-0.0096
H16,0.0548,0.3659,0.0361
H17,0.0389,0.2272,-0.1749
H18,0.0208,0.0202,0.0483
H19,-0.0618,0.0253,-0.2520
H20,-0.1415,-0.1975,-0.2277
H21,-0.0498,-0.1749,0.0672
H22,-0.1264,-0.3949,0.0978
H23,-0.2273,-0.5375,-0.0629

## CC(=O)O[C@H](CBr)c1ccncc1

Double bond: C2=O3
Aromatic bonds: C8:C9, C8:C13, C9:C10, C10:N11, N11:C12, C12:C13

Angles: C1–C2–O3 126°, C1–C2–O4 111°, O3–C2–O4 123°, C2–O4–C5 115°, O4–C5–C6 107°, O4–C5–C8 111°, C6–C5–C8 110°, C5–C6–Br7 112°, C5–C8–C9 121°, C5–C8–C13 121°, C9–C8–C13 118°, C8–C9–C10 119°, C9–C10–N11 124°, C10–N11–C12 117°, N11–C12–C13 124°, C8–C13–C12 119°

C5 [C@H]: H17, C6, C8 anticlockwise seen from O4

atom,x (nm),y (nm),z (nm)
C1,-0.3438,-0.0007,0.0152
C2,-0.2066,-0.0167,0.0730
O3,-0.1699,-0.1054,0.1452
O4,-0.1254,0.0837,0.0317
C5,0.0094,0.0755,0.0786
C6,0.0687,0.2140,0.0649
Br7,-0.0180,0.3408,0.1830
C8,0.0891,-0.0220,-0.0043
C9,0.1821,-0.1066,0.0547
C10,0.2567,-0.1911,-0.0265
N11,0.2444,-0.1965,-0.1593
C12,0.1543,-0.1151,-0.2148
C13,0.0751,-0.0267,-0.1427
H14,-0.3390,-0.0172,-0.0924
H15,-0.4105,-0.0733,0.0603
H16,-0.3799,0.1004,0.0318
H17,0.0093,0.0440,0.1828
H18,0.0567,0.2518,-0.0362
H19,0.1738,0.2127,0.0920
H20,0.1953,-0.1083,0.1620
H21,0.3295,-0.2583,0.0172
H22,0.1450,-0.1210,-0.3225
H23,0.0032,0.0362,-0.1933

## C=C(CO/C=C/C(C)=O)Oc1ccccc1

Double bonds: C1=C2, C5=C6, C7=O9
Aromatic bonds: C11:C12, C11:C16, C12:C13, C13:C14, C14:C15, C15:C16

Angles: C1–C2–C3 124°, C1–C2–O10 126°, C3–C2–O10 110°, C2–C3–O4 108°, C3–O4–C5 116°, O4–C5–C6 128°, C5–C6–C7 122°, C6–C7–C8 120°, C6–C7–O9 120°, C8–C7–O9 121°, C2–O10–C11 117°, O10–C11–C12 119°, O10–C11–C16 119°, C12–C11–C16 121°, C11–C12–C13 119°, C12–C13–C14 120°, C13–C14–C15 120°, C14–C15–C16 120°, C11–C16–C15 119°

C5=C6 E: O4 and C7 on opposite sides

atom,x (nm),y (nm),z (nm)
C1,0.1439,0.0222,0.1895
C2,0.0570,0.0410,0.0903
C3,0.0967,0.0744,-0.0493
O4,0.0635,-0.0367,-0.1325
C5,0.0869,-0.0213,-0.2635
C6,0.1396,0.0857,-0.3253
C7,0.1606,0.0902,-0.4706
C8,0.1216,-0.0288,-0.5553
O9,0.2093,0.1894,-0.5218
O10,-0.0793,0.0357,0.1006
C11,-0.1314,-0.0075,0.2213
C12,-0.1808,0.0863,0.3106
C13,-0.2383,0.0425,0.4296
C14,-0.2454,-0.0934,0.4582
C15,-0.1952,-0.1861,0.3672
C16,-0.1379,-0.1435,0.2481
H17,0.1124,0.0003,0.2904
H18,0.2493,0.0289,0.1682
H19,0.2039,0.0938,-0.0543
H20,0.0421,0.1625,-0.0838
H21,0.0572,-0.1099,-0.3177
H22,0.1700,0.1746,-0.2721
H23,0.0154,-0.0504,-0.5451
H24,0.1441,-0.0060,-0.6590
H25,0.1770,-0.1175,-0.5248
H26,-0.1743,0.1913,0.2862
H27,-0.2776,0.1148,0.4997
H28,-0.2902,-0.1269,0.5505
H29,-0.2011,-0.2919,0.3890
H30,-0.0986,-0.2136,0.1758

## N#Cc1ccc(CSCCCO)cc1

Triple bond: N1#C2
Aromatic bonds: C3:C4, C3:C14, C4:C5, C5:C6, C6:C13, C13:C14

Angles: N1–C2–C3 180°, C2–C3–C4 120°, C2–C3–C14 120°, C4–C3–C14 120°, C3–C4–C5 120°, C4–C5–C6 121°, C5–C6–C7 120°, C5–C6–C13 119°, C7–C6–C13 121°, C6–C7–S8 113°, C7–S8–C9 101°, S8–C9–C10 116°, C9–C10–C11 115°, C10–C11–O12 113°, C6–C13–C14 121°, C3–C14–C13 120°

atom,x (nm),y (nm),z (nm)
N1,-0.0828,-0.3928,-0.4319
C2,-0.0889,-0.3072,-0.3541
C3,-0.0968,-0.2013,-0.2578
C4,-0.0080,-0.0942,-0.2646
C5,-0.0164,0.0080,-0.1708
C6,-0.1125,0.0046,-0.0699
C7,-0.1205,0.1154,0.0310
S8,-0.0945,0.0591,0.2016
C9,0.0686,-0.0187,0.1867
C10,0.1834,0.0720,0.1440
C11,0.2070,0.1928,0.2334
O12,0.1142,0.2977,0.2114
C13,-0.2006,-0.1037,-0.0639
C14,-0.1936,-0.2059,-0.1570
H15,0.0667,-0.0912,-0.3426
H16,0.0520,0.0915,-0.1765
H17,-0.2202,0.1594,0.0323
H18,-0.0493,0.1945,0.0077
H19,0.0595,-0.1035,0.1188
H20,0.0874,-0.0585,0.2865
H21,0.1687,0.1069,0.0417
H22,0.2740,0.0107,0.1433
H23,0.3050,0.2351,0.2121
H24,0.2065,0.1620,0.3385
H25,0.0277,0.2643,0.2377
H26,-0.2742,-0.1078,0.0153
H27,-0.2621,-0.2892,-0.1526

## CC(=O)O[C@H](CC=O)Cc1ccc(C#N)cc1

Double bonds: C2=O3, C7=O8
Triple bond: C14#N15
Aromatic bonds: C10:C11, C10:C17, C11:C12, C12:C13, C13:C16, C16:C17

Angles: C1–C2–O3 126°, C1–C2–O4 111°, O3–C2–O4 123°, C2–O4–C5 116°, O4–C5–C6 109°, O4–C5–C9 106°, C6–C5–C9 113°, C5–C6–C7 113°, C6–C7–O8 124°, C5–C9–C10 112°, C9–C10–C11 121°, C9–C10–C17 120°, C11–C10–C17 119°, C10–C11–C12 121°, C11–C12–C13 120°, C12–C13–C14 120°, C12–C13–C16 120°, C14–C13–C16 120°, C13–C14–N15 180°, C13–C16–C17 120°, C10–C17–C16 121°

C5 [C@H]: H21, C6, C9 anticlockwise seen from O4

atom,x (nm),y (nm),z (nm)
C1,0.3572,0.0143,-0.0316
C2,0.2362,0.1025,-0.0316
O3,0.2201,0.2001,-0.1002
O4,0.1449,0.0584,0.0574
C5,0.0207,0.1314,0.0622
C6,0.0389,0.2566,0.1460
C7,-0.0770,0.3517,0.1367
O8,-0.1756,0.3329,0.0697
C9,-0.0818,0.0352,0.1202
C10,-0.1103,-0.0787,0.0266
C11,-0.0428,-0.2001,0.0382
C12,-0.0666,-0.3035,-0.0513
C13,-0.1588,-0.2856,-0.1545
C14,-0.1838,-0.3922,-0.2471
N15,-0.2033,-0.4786,-0.3218
C16,-0.2270,-0.1644,-0.1673
C17,-0.2023,-0.0621,-0.0770
H18,0.4286,0.0509,-0.1045
H19,0.3279,-0.0877,-0.0554
H20,0.4019,0.0136,0.0676
H21,-0.0068,0.1596,-0.0391
H22,0.0552,0.2318,0.2513
H23,0.1275,0.3111,0.1126
H24,-0.0668,0.4443,0.1961
H25,-0.1732,0.0914,0.1389
H26,-0.0444,-0.0021,0.2157
H27,0.0290,-0.2137,0.1179
H28,-0.0144,-0.3976,-0.0420
H29,-0.2984,-0.1514,-0.2472
H30,-0.2550,0.0320,-0.0866

## C=C(C)[C@H]1C[C@H]1Oc1ccccc1

Double bond: C1=C2
Aromatic bonds: C8:C9, C8:C13, C9:C10, C10:C11, C11:C12, C12:C13

Angles: C1–C2–C3 121°, C1–C2–C4 119°, C3–C2–C4 120°, C2–C4–C5 122°, C2–C4–C6 123°, C5–C4–C6 59°, C4–C5–C6 61°, C4–C6–C5 61°, C4–C6–O7 120°, C5–C6–O7 116°, C6–O7–C8 117°, O7–C8–C9 115°, O7–C8–C13 124°, C9–C8–C13 120°, C8–C9–C10 120°, C9–C10–C11 120°, C10–C11–C12 119°, C11–C12–C13 121°, C8–C13–C12 119°

atom,x (nm),y (nm),z (nm)
C1,0.2162,0.0456,-0.1780
C2,0.1072,-0.0315,-0.1705
C3,0.1164,-0.1754,-0.1288
C4,-0.0247,0.0261,-0.2075
C5,-0.1438,-0.0604,-0.2444
C6,-0.1465,0.0174,-0.1181
O7,-0.1427,-0.0582,-0.0008
C8,-0.0884,0.0021,0.1093
C9,-0.0919,-0.0730,0.2266
C10,-0.0392,-0.0205,0.3435
C11,0.0171,0.1070,0.3446
C12,0.0203,0.1808,0.2271
C13,-0.0321,0.1293,0.1087
H14,0.2101,0.1488,-0.2100
H15,0.3138,0.0070,-0.1523
H16,0.0854,-0.2411,-0.2102
H17,0.0520,-0.1964,-0.0436
H18,0.2190,-0.2001,-0.1022
H19,-0.0173,0.1200,-0.2607
H20,-0.2068,-0.0293,-0.3262
H21,-0.1314,-0.1670,-0.2328
H22,-0.2096,0.1053,-0.1116
H23,-0.1363,-0.1715,0.2240
H24,-0.0420,-0.0792,0.4342
H25,0.0581,0.1478,0.4358
H26,0.0641,0.2796,0.2265
H27,-0.0271,0.1868,0.0175